**Conformers, computed (isolated molecules, atoms numbered as in the SMILES, hydrogens last, ±0.4 kJ/mol)**

FC(F)[C@H](Cl)c1nccc(Cl)n1

{"conformer": "1", "shape": "F1-C2-C4-Cl5 178°; C2-C4-C6-N7 -135°", "energy_above_the_lowest_kj_per_mol": 0.00}
{"conformer": "2", "shape": "F1-C2-C4-Cl5 179°; C2-C4-C6-N7 45°", "energy_above_the_lowest_kj_per_mol": 0.46}
{"conformer": "3", "shape": "F1-C2-C4-Cl5 -176°; C2-C4-C6-N7 -106°", "energy_above_the_lowest_kj_per_mol": 11.68}
{"conformer": "4", "shape": "F1-C2-C4-Cl5 67°; C2-C4-C6-N7 77°", "energy_above_the_lowest_kj_per_mol": 11.97}
{"conformer": "5", "shape": "F1-C2-C4-Cl5 -69°; C2-C4-C6-N7 -171°", "energy_above_the_lowest_kj_per_mol": 14.09}

16
FC(F)[C@H](Cl)c1nccc(Cl)n1 conformer 1, 0.00 kJ/mol
F 1.5664 -1.7051 -1.3150
C 0.2454 -2.0208 -1.3461
F 0.1554 -3.3550 -1.5313
C -0.3525 -1.6472 -0.0035
Cl -2.0958 -2.0042 -0.0353
C -0.1476 -0.1925 0.3109
N 0.2677 0.1024 1.5356
C 0.4280 1.4057 1.7945
C 0.1850 2.3899 0.8544
C -0.2384 1.9415 -0.3920
Cl -0.5581 3.0799 -1.6418
N -0.4109 0.6680 -0.6794
H -0.2229 -1.5067 -2.1811
H 0.0981 -2.2553 0.7750
H 0.7642 1.6605 2.7902
H 0.3162 3.4388 1.0649

16
FC(F)[C@H](Cl)c1nccc(Cl)n1 conformer 2, 0.46 kJ/mol
F 0.4257 -2.6051 0.4715
C -0.6684 -2.3567 -0.2945
F -1.5365 -3.3712 -0.0954
C -1.2823 -1.0552 0.1826
Cl -2.6962 -0.6833 -0.8319
C -0.3022 0.0812 0.1065
N 0.4236 0.1779 -1.0028
C 1.2755 1.2043 -1.0520
C 1.4020 2.1185 -0.0199
C 0.5888 1.8975 1.0839
Cl 0.6719 2.9656 2.4293
N -0.2625 0.8915 1.1670
H -0.3720 -2.3332 -1.3394
H -1.6289 -1.1740 1.2046
H 1.8747 1.2928 -1.9480
H 2.0869 2.9494 -0.0615

16
FC(F)[C@H](Cl)c1nccc(Cl)n1 conformer 3, 11.68 kJ/mol
F -0.6009 2.6429 0.0957
C -0.9815 2.0177 -1.0479
F -2.1839 1.4592 -0.8220
C 0.0735 0.9750 -1.3899
Cl -0.3568 0.2241 -2.9368
C 0.2658 -0.0479 -0.3003
N 1.3804 0.0821 0.4111
C 1.5434 -0.8017 1.4027
C 0.6201 -1.7926 1.6768
C -0.4970 -1.8195 0.8484
Cl -1.7052 -3.0200 1.0975
N -0.6902 -0.9658 -0.1348
H -1.0825 2.7597 -1.8382
H 1.0149 1.4990 -1.5254
H 2.4473 -0.7068 1.9888
H 0.7526 -2.5054 2.4743

16
FC(F)[C@H](Cl)c1nccc(Cl)n1 conformer 4, 11.97 kJ/mol
F -0.7594 0.4662 -2.6194
C -0.9988 1.4553 -1.7383
F -2.1663 1.1666 -1.1104
C 0.0982 1.5482 -0.6864
Cl 1.5933 2.0712 -1.4800
C 0.2784 0.2612 0.0791
N 0.9259 -0.7389 -0.5037
C 1.0205 -1.8625 0.2112
C 0.4839 -1.9908 1.4814
C -0.1600 -0.8652 1.9766
Cl -0.8488 -0.9007 3.5541
N -0.2720 0.2614 1.2984
H -1.1131 2.3903 -2.2836
H -0.1928 2.3218 0.0180
H 1.5469 -2.6853 -0.2536
H 0.5639 -2.8988 2.0565

FC(F)C(F)(F)c1c[nH]cn1

{"conformer": "1", "shape": "F1-C2-C4-F5 -59°; C2-C4-C7-C8 -130°", "energy_above_the_lowest_kj_per_mol": 0.00}
{"conformer": "2", "shape": "F1-C2-C4-F5 179°; C2-C4-C7-C8 -102°", "energy_above_the_lowest_kj_per_mol": 5.94}
{"conformer": "3", "shape": "F1-C2-C4-F5 177°; C2-C4-C7-C8 1°", "energy_above_the_lowest_kj_per_mol": 7.66}

15
FC(F)C(F)(F)c1c[nH]cn1 conformer 1, 0.00 kJ/mol
F 1.0809 0.0709 3.2463
C 1.0032 0.3783 1.9378
F 0.5662 1.6516 1.8323
C -0.0028 -0.5488 1.2562
F 0.4499 -1.8160 1.4418
F -1.1967 -0.4531 1.8840
C -0.1656 -0.2509 -0.1888
C -1.3231 -0.0615 -0.8860
N -0.9168 0.1756 -2.1727
C 0.4420 0.1252 -2.1914
N 0.9331 -0.1294 -1.0043
H 1.9849 0.2905 1.4779
H -2.3537 -0.0696 -0.5869
H -1.5152 0.3551 -2.9576
H 1.0137 0.2821 -3.0887

15
FC(F)C(F)(F)c1c[nH]cn1 conformer 2, 5.94 kJ/mol
F -1.4101 -0.7316 -2.1214
C -1.7541 -1.0919 -0.8748
F -1.0769 -2.2153 -0.5554
C -1.3778 0.0141 0.1137
F -1.7883 -0.4249 1.3349
F -2.1281 1.0916 -0.2051
C 0.0658 0.3579 0.1747
C 0.9571 -0.0332 1.1337
N 2.1510 0.5081 0.7393
C 1.9288 1.1866 -0.4199
N 0.6767 1.1148 -0.7940
H -2.8237 -1.2935 -0.8335
H 0.8438 -0.6204 2.0250
H 3.0259 0.4258 1.2230
H 2.7100 1.7120 -0.9401

15
FC(F)C(F)(F)c1c[nH]cn1 conformer 3, 7.66 kJ/mol
F -2.3096 0.5851 -0.8860
C -2.1762 0.0668 0.3536
F -2.1866 -1.2785 0.2423
C -0.8600 0.5297 0.9755
F -0.8362 0.0190 2.2326
F -0.9596 1.8769 1.1107
C 0.3714 0.1621 0.2312
C 0.4909 -0.5255 -0.9440
N 1.8379 -0.5831 -1.1800
C 2.4600 0.0614 -0.1548
N 1.6048 0.5252 0.7183
H -3.0143 0.3853 0.9707
H -0.2336 -0.9620 -1.6045
H 2.2811 -1.0214 -1.9658
H 3.5298 0.1590 -0.0997

FC(F)[C@H](F)Oc1ccccc1

{"conformer": "1", "shape": "F1-C2-C4-F5 -174°; C2-C4-O6-C7 -162°; C4-O6-C7-C8 -21°", "energy_above_the_lowest_kj_per_mol": 0.00}
{"conformer": "2", "shape": "F1-C2-C4-F5 -175°; C2-C4-O6-C7 -164°; C4-O6-C7-C8 89°", "energy_above_the_lowest_kj_per_mol": 4.99}
{"conformer": "3", "shape": "F1-C2-C4-F5 -64°; C2-C4-O6-C7 -163°; C4-O6-C7-C8 -18°", "energy_above_the_lowest_kj_per_mol": 6.35}
{"conformer": "4", "shape": "F1-C2-C4-F5 71°; C2-C4-O6-C7 -162°; C4-O6-C7-C8 -22°", "energy_above_the_lowest_kj_per_mol": 6.61}
{"conformer": "5", "shape": "F1-C2-C4-F5 180°; C2-C4-O6-C7 50°; C4-O6-C7-C8 -110°", "energy_above_the_lowest_kj_per_mol": 8.97}

19
FC(F)[C@H](F)Oc1ccccc1 conformer 1, 0.00 kJ/mol
F -1.7100 -2.6528 -1.7163
C -1.0503 -1.8027 -2.5319
F -1.8745 -1.4807 -3.5498
C -0.7100 -0.5451 -1.7540
F -0.1560 0.3492 -2.6385
O 0.1984 -0.9068 -0.7948
C 0.3772 -0.0515 0.2756
C 0.0296 1.2924 0.2448
C 0.2526 2.0679 1.3810
C 0.8254 1.5154 2.5178
C 1.1820 0.1693 2.5223
C 0.9575 -0.6188 1.4033
H -0.1614 -2.2928 -2.9247
H -1.6070 -0.0884 -1.3314
H -0.3828 1.7417 -0.6457
H -0.0162 3.1143 1.3638
H 0.9977 2.1275 3.3907
H 1.6314 -0.2711 3.4008
H 1.2165 -1.6671 1.3870

19
FC(F)[C@H](F)Oc1ccccc1 conformer 2, 4.99 kJ/mol
F -2.6999 -2.3992 -0.2719
C -1.4522 -2.9116 -0.3520
F -1.4094 -3.7288 -1.4249
C -0.4702 -1.7738 -0.5567
F 0.7724 -2.3266 -0.7544
O -0.4832 -1.0163 0.5878
C 0.0753 0.2511 0.4507
C -0.7346 1.3034 0.0501
C -0.1829 2.5756 -0.0547
C 1.1596 2.7828 0.2438
C 1.9547 1.7158 0.6489
C 1.4149 0.4384 0.7535
H -1.2363 -3.4831 0.5487
H -0.7192 -1.1932 -1.4473
H -1.7782 1.1209 -0.1639
H -0.8040 3.4034 -0.3653
H 1.5840 3.7728 0.1636
H 2.9975 1.8755 0.8822
H 2.0117 -0.4070 1.0619

19
FC(F)[C@H](F)Oc1ccccc1 conformer 3, 6.35 kJ/mol
F -3.1485 1.4030 2.4963
C -2.3320 0.3460 2.2862
F -3.0842 -0.7681 2.2664
C -1.6305 0.5330 0.9519
F -2.5685 0.5063 -0.0450
O -0.7360 -0.4997 0.8232
C 0.2641 -0.3653 -0.1201
C 0.2139 0.5465 -1.1662
C 1.2826 0.6019 -2.0589
C 2.3722 -0.2455 -1.9177
C 2.3969 -1.1625 -0.8700
C 1.3454 -1.2253 0.0316
H -1.6167 0.2793 3.1046
H -1.1392 1.5082 0.9160
H -0.6444 1.1845 -1.3098
H 1.2476 1.3088 -2.8753
H 3.1930 -0.1977 -2.6178
H 3.2391 -1.8287 -0.7502
H 1.3452 -1.9247 0.8547

19
FC(F)[C@H](F)Oc1ccccc1 conformer 4, 6.61 kJ/mol
F -2.6442 -2.7686 0.0112
C -2.3677 -2.0213 1.0941
F -1.5205 -2.7169 1.8858
C -1.6995 -0.7189 0.6868
F -2.6652 0.0478 0.0688
O -0.6713 -1.0013 -0.1650
C 0.2933 -0.0296 -0.3473
C 0.0800 1.3181 -0.0899
C 1.1211 2.2168 -0.3158
C 2.3441 1.7788 -0.8034
C 2.5335 0.4246 -1.0672
C 1.5112 -0.4840 -0.8385
H -3.2916 -1.8336 1.6392
H -1.3639 -0.1714 1.5700
H -0.8808 1.6749 0.2492
H 0.9606 3.2675 -0.1211
H 3.1422 2.4839 -0.9829
H 3.4819 0.0731 -1.4468
H 1.6369 -1.5399 -1.0271

FC(F)[C@H](F)Oc1cn[nH]n1

{"conformer": "1", "shape": "F1-C2-C4-F5 -176°; C2-C4-O6-C7 -162°; C4-O6-C7-C8 -177°", "energy_above_the_lowest_kj_per_mol": 0.00}
{"conformer": "2", "shape": "F1-C2-C4-F5 -172°; C2-C4-O6-C7 -160°; C4-O6-C7-C8 -179°", "energy_above_the_lowest_kj_per_mol": 5.23}
{"conformer": "3", "shape": "F1-C2-C4-F5 -174°; C2-C4-O6-C7 -167°; C4-O6-C7-C8 -20°", "energy_above_the_lowest_kj_per_mol": 5.64}
{"conformer": "4", "shape": "F1-C2-C4-F5 -73°; C2-C4-O6-C7 62°; C4-O6-C7-C8 164°", "energy_above_the_lowest_kj_per_mol": 8.40}
{"conformer": "5", "shape": "F1-C2-C4-F5 -66°; C2-C4-O6-C7 -168°; C4-O6-C7-C8 -26°", "energy_above_the_lowest_kj_per_mol": 10.93}

15
FC(F)[C@H](F)Oc1cn[nH]n1 conformer 1, 0.00 kJ/mol
F -1.4952 2.4915 -0.8392
C -0.1817 2.5649 -0.5358
F -0.0009 3.6225 0.2808
C 0.2193 1.3044 0.2057
F 1.5242 1.4339 0.5833
O 0.0931 0.2613 -0.6970
C 0.0406 -0.9820 -0.1638
C -0.0223 -2.1808 -0.8820
N -0.0760 -3.1743 0.0032
N -0.0442 -2.5568 1.1664
N 0.0295 -1.2297 1.1351
H 0.3939 2.7088 -1.4486
H -0.3854 1.1518 1.0981
H -0.0320 -2.3571 -1.9406
H -0.0629 -3.0585 2.0344

15
FC(F)[C@H](F)Oc1cn[nH]n1 conformer 2, 5.23 kJ/mol
F -0.4228 -2.9504 0.5778
C -0.0201 -2.1224 1.5677
F -1.0693 -1.8860 2.3746
C 0.4796 -0.8307 0.9461
F 1.0373 -0.0784 1.9431
O -0.6022 -0.1709 0.3975
C -0.3148 0.7603 -0.5406
C -1.2464 1.5581 -1.2137
N -0.5715 2.3310 -2.0625
N 0.6842 1.9804 -1.8722
N 0.9081 1.0372 -0.9615
H 0.7660 -2.6093 2.1428
H 1.2499 -1.0300 0.2022
H -2.3150 1.6013 -1.1249
H 1.4371 2.4097 -2.3763

15
FC(F)[C@H](F)Oc1cn[nH]n1 conformer 3, 5.64 kJ/mol
F 0.1979 2.8611 1.1410
C 0.8466 1.8167 1.6950
F 0.6188 1.8398 3.0234
C 0.2742 0.5325 1.1247
F 0.8432 -0.5203 1.7921
O 0.6229 0.4995 -0.2070
C -0.0288 -0.4287 -0.9511
C -0.7145 -1.5916 -0.5749
N -1.1673 -2.1661 -1.6908
N -0.7435 -1.3613 -2.6432
N -0.0536 -0.2937 -2.2669
H 1.9144 1.9085 1.5055
H -0.8063 0.4798 1.2716
H -0.8783 -2.0282 0.3922
H -0.9258 -1.5480 -3.6118

15
FC(F)[C@H](F)Oc1cn[nH]n1 conformer 4, 8.40 kJ/mol
F -0.6147 -2.8509 -1.6752
C -0.0282 -1.8036 -1.0478
F 1.1149 -2.2463 -0.4816
C -0.9839 -1.3604 0.0576
F -2.0350 -0.7301 -0.5427
O -0.4268 -0.5544 1.0381
C 0.0885 0.6485 0.6932
C 0.3846 1.6792 1.5927
N 0.8967 2.6893 0.8935
N 0.8874 2.2451 -0.3464
N 0.4108 1.0180 -0.5358
H 0.1935 -1.0269 -1.7706
H -1.3514 -2.2397 0.5814
H 0.2561 1.7264 2.6572
H 1.2074 2.8059 -1.1137

FC(F)[C@H](NC1CNCNC1)c1cccc2ccccc12

{"conformer": "1", "shape": "F1-C2-C4-N5 -61°; C2-C4-N5-C6 94°; C4-N5-C6-C7 71°; C2-C4-C12-C13 85°; N5 on C6 axial", "energy_above_the_lowest_kj_per_mol": 0.00}
{"conformer": "2", "shape": "F1-C2-C4-N5 -67°; C2-C4-N5-C6 168°; C4-N5-C6-C7 -153°; C2-C4-C12-C13 61°; N5 on C6 equatorial", "energy_above_the_lowest_kj_per_mol": 4.57}
{"conformer": "3", "shape": "F1-C2-C4-N5 65°; C2-C4-N5-C6 159°; C4-N5-C6-C7 -159°; C2-C4-C12-C13 -105°; N5 on C6 equatorial", "energy_above_the_lowest_kj_per_mol": 4.74}
{"conformer": "4", "shape": "F1-C2-C4-N5 -67°; C2-C4-N5-C6 76°; C4-N5-C6-C7 -115°; C2-C4-C12-C13 92°; N5 on C6 equatorial", "energy_above_the_lowest_kj_per_mol": 5.44}
{"conformer": "5", "shape": "F1-C2-C4-N5 57°; C2-C4-N5-C6 61°; C4-N5-C6-C7 -97°; C2-C4-C12-C13 22°; N5 on C6 equatorial", "energy_above_the_lowest_kj_per_mol": 10.28}

FC(F)[C@H](Nc1nnns1)c1ncoc1CNc1cccnn1

{"conformer": "1", "shape": "F1-C2-C4-N5 -178°; C2-C4-N5-C6 79°; C4-N5-C6-N7 -8°; C2-C4-C11-N12 -109°; O14-C15-C16-N17 -58°; hydrogen bond N5-H···N23 1.86 Å", "energy_above_the_lowest_kj_per_mol": 0.00}
{"conformer": "2", "shape": "F1-C2-C4-N5 47°; C2-C4-N5-C6 163°; C4-N5-C6-N7 -15°; C2-C4-C11-N12 58°; O14-C15-C16-N17 -82°", "energy_above_the_lowest_kj_per_mol": 20.76}
{"conformer": "3", "shape": "F1-C2-C4-N5 64°; C2-C4-N5-C6 168°; C4-N5-C6-N7 165°; C2-C4-C11-N12 -105°; O14-C15-C16-N17 -89°; hydrogen bond N5-H···N23 1.97 Å", "energy_above_the_lowest_kj_per_mol": 21.24}
{"conformer": "4", "shape": "F1-C2-C4-N5 61°; C2-C4-N5-C6 169°; C4-N5-C6-N7 -158°; C2-C4-C11-N12 -103°; O14-C15-C16-N17 -50°", "energy_above_the_lowest_kj_per_mol": 31.60}